Vibrations of CSc1nc2ccc(S(C)(=O)=O)cc2[nH]1, C9H10N2O2S2, computed (gas phase, harmonic):

Vibrational wavenumbers, cm⁻¹: 36, 42, 76, 109, 122, 157, 170, 214, 224, 244, 285, 296, 324, 367, 412, 418, 437, 441, 503, 514, 546, 625, 629, 695, 710, 739, 768, 786, 837, 844, 895, 941, 974, 974, 978, 981, 989, 1006, 1087, 1140, 1175, 1188, 1246, 1292, 1303, 1350, 1361, 1366, 1381, 1414, 1459, 1463, 1464, 1476, 1484, 1494, 1526, 1625, 1664, 3059, 3068, 3165, 3169, 3175, 3176, 3203, 3208, 3217, 3669
Zero-point energy: 486.7 kJ/mol
Entropy at 298.15 K (vibrations below 60 cm^-1 counted as 60): 500.7 J/(mol K)
Rotational constants (GHz): 1.713, 0.205, 0.191